## Bonds broken and formed (computed, isolated molecules, 298.15 K, bond dissociation enthalpies in kJ/mol, ±1.9 kJ/mol)

C#CCC(N)CF + hydrogen chloride (Cl) -> C#CCC(Cl)CF + ammonia (N); broken C-N in C#CCC(N)CF 372.0, Cl-H in hydrogen chloride (Cl) 431.1; formed C-Cl in C#CCC(Cl)CF 355.8, N-H in ammonia (N) 448.6; ΔH 803.1 - 804.4 = -1.3 kJ/mol

C#CCC(N)CS + hydrogen sulfide (S) -> SCS + C#CCCN; broken C-C in C#CCC(N)CS 326.8, S-H in hydrogen sulfide (S) 380.5; formed C-S in SCS 282.0, C-H in C#CCCN 387.2; ΔH 707.3 - 669.2 = 38.1 kJ/mol

C#CCC(N)CSC + hydrogen sulfide (S) -> CSCC(N)CS + acetylene (C#C); broken C-C in C#CCC(N)CSC 526.9, S-H in hydrogen sulfide (S) 380.5; formed C-S in CSCC(N)CS 317.4, C-H in acetylene (C#C) 557.2; ΔH 907.4 - 874.6 = 32.8 kJ/mol